Calculated vibrations (isolated molecules, harmonic)

CC(=O)N/C=C/[C@@H]([SiH3])C=O, C6H11NO2Si:

Harmonic vibrations (cm^-1): 26, 40, 59, 86, 94, 103, 160, 182, 206, 253, 321, 353, 387, 486, 504, 572, 612, 630, 640, 721, 742, 844, 928, 944, 959, 961, 963, 988, 1002, 1016, 1058, 1115, 1147, 1199, 1243, 1282, 1312, 1356, 1406, 1418, 1477, 1497, 1536, 1725, 1760, 1767, 2245, 2270, 2277, 2930, 3049, 3056, 3131, 3166, 3168, 3210, 3645
Zero-point energy: 100.4 kcal/mol
Entropy at 298.15 K (vibrations below 60 cm^-1 counted as 60): 474.7 J/(mol K)
Rotational constants (GHz): 2.196, 0.436, 0.393

CC(=O)N/C=C\[C@@H]([SiH3])C=O, C6H11NO2Si:

Harmonic vibrations (cm^-1): 15, 39, 67, 100, 110, 136, 174, 188, 232, 258, 273, 418, 490, 540, 583, 606, 626, 635, 701, 727, 764, 825, 882, 931, 956, 963, 981, 988, 1005, 1016, 1060, 1080, 1114, 1172, 1271, 1310, 1371, 1403, 1411, 1434, 1482, 1496, 1538, 1712, 1749, 1764, 2245, 2277, 2287, 2944, 3054, 3058, 3139, 3154, 3187, 3218, 3534
Zero-point energy: 101.1 kcal/mol
Entropy at 298.15 K (vibrations below 60 cm^-1 counted as 60): 461.5 J/(mol K)
Rotational constants (GHz): 1.787, 0.636, 0.581

CC(=O)O[C@@H](C=O)/C=C/C(=O)O, C7H8O5:

Harmonic vibrations (cm^-1): 37, 54, 64, 84, 98, 107, 141, 174, 210, 231, 291, 352, 404, 500, 550, 593, 604, 638, 671, 728, 763, 839, 874, 930, 967, 1002, 1015, 1021, 1054, 1073, 1157, 1186, 1260, 1269, 1282, 1319, 1366, 1402, 1406, 1418, 1480, 1488, 1715, 1798, 1802, 1821, 2949, 3030, 3068, 3144, 3170, 3186, 3231, 3774
Zero-point energy: 92.6 kcal/mol
Entropy at 298.15 K (vibrations below 60 cm^-1 counted as 60): 476.4 J/(mol K)
Rotational constants (GHz): 1.728, 0.447, 0.389

CC(=O)O[C@@H](C=O)/C=C/C1CCC1, C10H14O3:

Harmonic vibrations (cm^-1): 26, 47, 63, 76, 91, 103, 106, 129, 166, 234, 245, 298, 319, 385, 431, 476, 504, 597, 634, 646, 775, 783, 811, 838, 864, 914, 928, 940, 953, 988, 1000, 1007, 1025, 1042, 1071, 1094, 1116, 1154, 1199, 1206, 1231, 1258, 1258, 1259, 1270, 1280, 1285, 1308, 1330, 1356, 1396, 1404, 1417, 1482, 1482, 1488, 1492, 1517, 1716, 1792, 1810, 2945, 3056, 3057, 3066, 3066, 3069, 3071, 3118, 3122, 3123, 3137, 3145, 3160, 3182
Zero-point energy: 140.7 kcal/mol
Entropy at 298.15 K (vibrations below 60 cm^-1 counted as 60): 502.4 J/(mol K)
Rotational constants (GHz): 1.892, 0.298, 0.275

CC(=O)O[C@@H](C=O)/C=C\C1CCC1, C10H14O3:

Harmonic vibrations (cm^-1): 18, 33, 54, 71, 90, 94, 112, 150, 173, 203, 288, 312, 344, 402, 423, 516, 574, 598, 634, 654, 742, 773, 795, 804, 847, 914, 929, 939, 952, 982, 1003, 1010, 1025, 1042, 1071, 1076, 1107, 1134, 1184, 1206, 1238, 1256, 1258, 1261, 1273, 1281, 1284, 1284, 1341, 1368, 1400, 1412, 1446, 1481, 1482, 1487, 1492, 1517, 1702, 1792, 1811, 2934, 3056, 3058, 3066, 3068, 3072, 3081, 3118, 3122, 3136, 3138, 3145, 3181, 3183
Zero-point energy: 140.8 kcal/mol
Entropy at 298.15 K (vibrations below 60 cm^-1 counted as 60): 499.7 J/(mol K)
Rotational constants (GHz): 1.665, 0.351, 0.335